# Reaction thermochemistry, calculated (gas phase, 298.15 K, ±0.6 kcal/mol)

reaction	type	ΔH (kcal/mol)
C=C(NC)c1ccns1 + O[N+](=O)[O-] = C=C(NC)c1sncc1[N+](=O)[O-] + O	nitration of the aromatic ring with nitric acid	-24.9
C=C(NC)c1ccns1 + Br = CNC(C)(Br)c1ccns1	addition of hydrogen bromide to the C=C bond	-15.3
C=C(NC)c1ccns1 + O = CNC(C)(O)c1ccns1	addition of water to the C=C bond	-9.2
C=C(NC)c1ccns1 + [H][H] = CNC(C)c1ccns1	hydrogenation of the C=C bond	-22.5
C=C(NC)c1ccns1 + Br = CNC(CBr)c1ccns1	addition of hydrogen bromide to the C=C bond	-8.5
C=C(NC)c1ccns1 + C=CC=C = CNC1(c2ccns2)CC=CCC1	Diels-Alder reaction with 1,3-butadiene	-33.1
C=C(NC)c1ccns1 + O[N+](=O)[O-] = C=C(NC)c1cc([N+](=O)[O-])ns1 + O	nitration of the aromatic ring with nitric acid	-26.3
C=C(NC)c1ccns1 + Cl = CNC(CCl)c1ccns1	addition of hydrogen chloride to the C=C bond	-5.3
CC(=O)N(C)CC(N)=O + C = CC(=O)N(C)C + CC(N)=O	exchange of groups with methane	6.4
CC(=O)N(C)CC(N)=O + O = CC(=O)O + CNCC(N)=O	hydrolysis of the C(=O)-N bond	5.7
CC(=O)N(C)CC(N)=O + C = CC + CN(C=O)CC(N)=O	exchange of groups with methane	7.0
CC(=O)N(C)CC(N)=O + ClCl = CN(CC(N)=O)C(=O)CCl + Cl	chlorination of a saturated carbon	-24.2
CC(=O)N(C)CC(N)=O + ClCl = CC(=O)N(C)C(Cl)C(N)=O + Cl	chlorination of a saturated carbon	-27.1
CC(=O)N(C)CC(N)=O + O = CC(=O)N(C)CC(=O)O + N	hydrolysis of the C(=O)-N bond	3.3
O=C(S)CF + ClCl = O=C(S)C(F)Cl + Cl	chlorination of a saturated carbon	-26.6
O=C(S)CF + C = CCF + O=CS	exchange of groups with methane	5.3
O=C(S)CF + C = CC(=O)S + CF	exchange of groups with methane	1.6
O=C(CCO)OCO + ClCl = O=C(OCO)C(Cl)CO + Cl	chlorination of a saturated carbon	-26.2
O=C(CCO)OCO + ClCl = O=C(CC(O)Cl)OCO + Cl	chlorination of a saturated carbon	-35.2
O=C(CCO)OCO + C = CCCO + O=COCO	exchange of groups with methane	10.0
O=C(CCO)OCO = O=COC(=O)CCO + [H][H]	loss of hydrogen from the alcohol	15.0
O=C(CCO)OCO = O=CCC(=O)OCO + [H][H]	loss of hydrogen from the alcohol	19.3
O=C(CCO)OCO = C=CC(=O)OCO + O	loss of water	8.2
O=C(CCO)OCO + C = CC(=O)OCO + CCO	exchange of groups with methane	2.1
O=C(CCO)OCO + O = O=C(O)CCO + OCO	hydrolysis of the C(=O)-O bond	1.2
C#CCC(C)N + [H][H] = C=CCC(C)N	hydrogenation of the C#C bond to C=C	-39.2
C#CCC(C)N + C = C#CCC + CCN	exchange of groups with methane	7.0
C#CCC(C)N + ClCl = C#CC(Cl)C(C)N + Cl	chlorination of a saturated carbon	-27.5
C#CCC(C)N + C = C#CCCN + CC	exchange of groups with methane	6.2
C#CCC(C)N + ClCl = C#CCC(N)CCl + Cl	chlorination of a saturated carbon	-28.5
O=C1CCC(Cl)N1 = O=C1CC=CN1 + Cl	loss of hydrogen chloride	15.8
O=C1CCC(Cl)N1 + O = O=C1CCC(O)N1 + Cl	exchange of chlorine for hydroxyl	3.0
O=C1CCC(Cl)N1 + ClCl = O=C1CC(Cl)C(Cl)N1 + Cl	chlorination of a saturated carbon	-28.0
O=C1CCC(Cl)N1 + ClCl = O=C1CCC(Cl)(Cl)N1 + Cl	chlorination of a saturated carbon	-26.4
CCC1CN1 + ClCl = CCC1(Cl)CN1 + Cl	chlorination of a saturated carbon	-31.9
CCC1CN1 + ClCl = ClCCC1CN1 + Cl	chlorination of a saturated carbon	-29.4
CCC1CN1 + C = CC + CC1CN1	exchange of groups with methane	2.9
O=C(O)N1CCCOC1 + CN = CNC(=O)N1CCCOC1 + O	condensation of the acid with methylamine	-3.4
O=C(O)N1CCCOC1 + ClCl = O=C(O)N1CCC(Cl)OC1 + Cl	chlorination of a saturated carbon	-33.5
O=C(O)N1CCCOC1 + ClCl = O=C(O)N1COCCC1Cl + Cl	chlorination of a saturated carbon	-31.3
O=C(O)N1CCCOC1 + CO = COC(=O)N1CCCOC1 + O	esterification with methanol	-4.2